Calculated conformers of O=NCCCCl (gas phase, atoms numbered as in the SMILES, hydrogens last, from a machine-learned potential, ±0.1 kcal/mol)

conformer: shape | relative energy (kcal/mol)
1: O1-N2-C3-C4 1°; N2-C3-C4-C5 177°; C3-C4-C5-Cl6 63° | 0.00
2: O1-N2-C3-C4 136°; N2-C3-C4-C5 66°; C3-C4-C5-Cl6 66° | 0.07
3: O1-N2-C3-C4 133°; N2-C3-C4-C5 -68°; C3-C4-C5-Cl6 -66° | 0.13
4: O1-N2-C3-C4 -123°; N2-C3-C4-C5 -177°; C3-C4-C5-Cl6 64° | 0.23
5: O1-N2-C3-C4 -120°; N2-C3-C4-C5 -170°; C3-C4-C5-Cl6 -64° | 0.58